Calculated electron affinities of radicals (gas phase, 298.15 K, machine-learned potential, ±0.02 eV):

radical	anion	electron affinity (eV)
[C]#CC1OC1CCl	[C-]#CC1OC1CCl	3.558
C=CC([CH]C(C)=O)NC=CCOC	C=CC([CH-]C(C)=O)NC=CCOC	2.270
[CH2]C(=O)CC(C=C)NC=CCOC	C=CC(CC([CH2-])=O)NC=CCOC	2.377
C=CC(CC(C)=O)[N]C=CCOC	C=CC(CC(C)=O)[N-]C=CCOC	1.927
[NH]c1ccc(Cl)s1	[NH-]c1ccc(Cl)s1	1.687